# Bond strengths of C=CCC(=C)C, calculated (gas phase, 298.15 K, machine-learned potential, ±1.8 kJ/mol)

bond: radicals formed; bond dissociation enthalpy (kJ/mol)
- C-H: [CH]=C(C)CC=C + hydrogen atom, [H]; 468.7
- C-H: [CH]=CCC(=C)C + hydrogen atom, [H]; 465.1
- C-H: C=[C]CC(=C)C + hydrogen atom, [H]; 452.2
- C-C: C=[C]CC=C + methyl radical, [CH3]; 417.3
- C-H: [CH2]C(=C)CC=C + hydrogen atom, [H]; 371.7
- C-C: vinyl radical, [CH]=C + [CH2]C(=C)C; 365.4
- C-C: allyl radical, [CH2]C=C + C=[C]C; 351.0
- C-H: C=C[CH]C(=C)C + hydrogen atom, [H]; 321.5